Proton affinities, computed (gas phase, 298.15 K, ±2 kJ/mol)

NCCC(=O)ON=CC1CC1

{"ion_formed": "[NH3+]CCC(=O)ON=CC1CC1", "atom": "N", "proton_affinity_kj_per_mol": 957.6}
{"ion_formed": "NCCC(=O)O[NH+]=CC1CC1", "atom": "N", "proton_affinity_kj_per_mol": 918.4}

SCC=CCC1CC1

{"ion_formed": "[SH2+]CC=CCC1CC1", "atom": "S", "proton_affinity_kj_per_mol": 809.0}

C=CCOC(=O)NCS(C)(=O)=O

{"ion_formed": "C=CCOC(=[OH+])NCS(C)(=O)=O", "atom": "O", "proton_affinity_kj_per_mol": 871.5}

C=CCC(=O)C(=O)P(C)C

{"ion_formed": "C=CCC(=O)C(=O)[PH+](C)C", "atom": "P", "proton_affinity_kj_per_mol": 910.1}
{"ion_formed": "C=CCC(=O)C(=[OH+])P(C)C", "atom": "O", "proton_affinity_kj_per_mol": 847.6}
{"ion_formed": "C=CCC(=[OH+])C(=O)P(C)C", "atom": "O", "proton_affinity_kj_per_mol": 818.2}